# Effects of one substituent, calculated (isolated molecules, 298.15 K, machine-learned potential, ±0.6 kcal/mol)

## Bond dissociation enthalpy

{"substituent": "nitro", "molecule": "CC(=O)CC(=O)NC[N+](=O)[O-]", "product": "CC(=O)CC(=O)N[CH][N+](=O)[O-] + [H]", "bond_dissociation_enthalpy_kcal_per_mol": 89.3}
{"substituent": "carboxy", "molecule": "CC(=O)CC(=O)NCC(=O)O", "product": "CC(=O)CC(=O)N[CH]C(=O)O + [H]", "bond_dissociation_enthalpy_kcal_per_mol": 85.4}
{"substituent": "cyclopropyl", "molecule": "CC(=O)CC(=O)NCC1CC1", "product": "CC(=O)CC(=O)N[CH]C1CC1 + [H]", "bond_dissociation_enthalpy_kcal_per_mol": 91.8}
{"substituent": "vinyl", "molecule": "C=CCNC(=O)CC(C)=O", "product": "C=C[CH]NC(=O)CC(C)=O + [H]", "bond_dissociation_enthalpy_kcal_per_mol": 78.9}
{"substituent": "tert-butyl", "molecule": "CC(=O)CC(=O)NCC(C)(C)C", "product": "CC(=O)CC(=O)N[CH]C(C)(C)C + [H]", "bond_dissociation_enthalpy_kcal_per_mol": 94.0}
{"substituent": "hydroxy", "molecule": "CC(=O)CC(=O)NCO", "product": "CC(=O)CC(=O)N[CH]O + [H]", "bond_dissociation_enthalpy_kcal_per_mol": 92.1}
{"substituent": "methoxycarbonyl", "molecule": "COC(=O)CNC(=O)CC(C)=O", "product": "COC(=O)[CH]NC(=O)CC(C)=O + [H]", "bond_dissociation_enthalpy_kcal_per_mol": 84.7}
{"substituent": "2-thienyl", "molecule": "CC(=O)CC(=O)NCc1cccs1", "product": "CC(=O)CC(=O)N[CH]c1cccs1 + [H]", "bond_dissociation_enthalpy_kcal_per_mol": 80.6}
{"substituent": "phenyl", "molecule": "CC(=O)CC(=O)NCc1ccccc1", "product": "CC(=O)CC(=O)N[CH]c1ccccc1 + [H]", "bond_dissociation_enthalpy_kcal_per_mol": 81.6}
{"substituent": "bromo", "molecule": "CC(=O)CC(=O)NCBr", "product": "CC(=O)CC(=O)N[CH]Br + [H]", "bond_dissociation_enthalpy_kcal_per_mol": 96.0}
{"substituent": "isopropyl", "molecule": "CC(=O)CC(=O)NCC(C)C", "product": "CC(=O)CC(=O)N[CH]C(C)C + [H]", "bond_dissociation_enthalpy_kcal_per_mol": 93.6}
{"substituent": "methyl", "molecule": "CCNC(=O)CC(C)=O", "product": "C[CH]NC(=O)CC(C)=O + [H]", "bond_dissociation_enthalpy_kcal_per_mol": 92.6}

{"substituent": "carboxy", "molecule": "CC(C)(C)C(N)C(=O)NCC(=O)O", "product": "CC(C)(C)C([NH])C(=O)NCC(=O)O + [H]", "bond_dissociation_enthalpy_kcal_per_mol": 100.2}
{"substituent": "ethynyl", "molecule": "C#CCNC(=O)C(N)C(C)(C)C", "product": "C#CCNC(=O)C([NH])C(C)(C)C + [H]", "bond_dissociation_enthalpy_kcal_per_mol": 100.1}
{"substituent": "methylsulfonyl", "molecule": "CC(C)(C)C(N)C(=O)NCS(C)(=O)=O", "product": "CC(C)(C)C([NH])C(=O)NCS(C)(=O)=O + [H]", "bond_dissociation_enthalpy_kcal_per_mol": 100.4}
{"substituent": "fluoro", "molecule": "CC(C)(C)C(N)C(=O)NCF", "product": "CC(C)(C)C([NH])C(=O)NCF + [H]", "bond_dissociation_enthalpy_kcal_per_mol": 99.8}
{"substituent": "vinyl", "molecule": "C=CCNC(=O)C(N)C(C)(C)C", "product": "C=CCNC(=O)C([NH])C(C)(C)C + [H]", "bond_dissociation_enthalpy_kcal_per_mol": 100.1}
{"substituent": "benzyl", "molecule": "CC(C)(C)C(N)C(=O)NCCc1ccccc1", "product": "CC(C)(C)C([NH])C(=O)NCCc1ccccc1 + [H]", "bond_dissociation_enthalpy_kcal_per_mol": 100.0}
{"substituent": "ethyl", "molecule": "CCCNC(=O)C(N)C(C)(C)C", "product": "CCCNC(=O)C([NH])C(C)(C)C + [H]", "bond_dissociation_enthalpy_kcal_per_mol": 99.9}
{"substituent": "acetyl", "molecule": "CC(=O)CNC(=O)C(N)C(C)(C)C", "product": "CC(=O)CNC(=O)C([NH])C(C)(C)C + [H]", "bond_dissociation_enthalpy_kcal_per_mol": 100.0}
{"substituent": "hydroxy", "molecule": "CC(C)(C)C(N)C(=O)NCO", "product": "CC(C)(C)C([NH])C(=O)NCO + [H]", "bond_dissociation_enthalpy_kcal_per_mol": 100.2}
{"substituent": "mercapto", "molecule": "CC(C)(C)C(N)C(=O)NCS", "product": "CC(C)(C)C([NH])C(=O)NCS + [H]", "bond_dissociation_enthalpy_kcal_per_mol": 100.2}
{"substituent": "4-fluorophenyl", "molecule": "CC(C)(C)C(N)C(=O)NCc1ccc(F)cc1", "product": "CC(C)(C)C([NH])C(=O)NCc1ccc(F)cc1 + [H]", "bond_dissociation_enthalpy_kcal_per_mol": 100.0}
{"substituent": "amino", "molecule": "CC(C)(C)C(N)C(=O)NCN", "product": "CC(C)(C)C([NH])C(=O)NCN + [H]", "bond_dissociation_enthalpy_kcal_per_mol": 100.0}

## Hydration of the carbonyl group with O

{"substituent": "acetamido", "molecule": "CC(=O)NCC(C#N)CC=O", "product": "CC(=O)NCC(C#N)CC(O)O", "reaction_enthalpy_kcal_per_mol": -6.8}
{"substituent": "4-methylphenyl", "molecule": "Cc1ccc(CC(C#N)CC=O)cc1", "product": "Cc1ccc(CC(C#N)CC(O)O)cc1", "reaction_enthalpy_kcal_per_mol": -7.4}
{"substituent": "phenyl", "molecule": "N#CC(CC=O)Cc1ccccc1", "product": "N#CC(Cc1ccccc1)CC(O)O", "reaction_enthalpy_kcal_per_mol": -7.5}
{"substituent": "H", "molecule": "CC(C#N)CC=O", "product": "CC(C#N)CC(O)O", "reaction_enthalpy_kcal_per_mol": -8.0}
{"substituent": "methoxycarbonyl", "molecule": "COC(=O)CC(C#N)CC=O", "product": "COC(=O)CC(C#N)CC(O)O", "reaction_enthalpy_kcal_per_mol": -8.3}
{"substituent": "tert-butyl", "molecule": "CC(C)(C)CC(C#N)CC=O", "product": "CC(C)(C)CC(C#N)CC(O)O", "reaction_enthalpy_kcal_per_mol": -7.8}
{"substituent": "chloro", "molecule": "N#CC(CCl)CC=O", "product": "N#CC(CCl)CC(O)O", "reaction_enthalpy_kcal_per_mol": -7.6}